**Heats of reaction (computed, gas phase, 298.15 K, ±0.03 eV)**

reaction: type | ΔH (eV) | ΔG (eV) | log10 K
- COc1cc2cccc(CO)c2[nH]1 = COc1cc2cccc(C=O)c2[nH]1 + [H][H] (hydrogen): loss of hydrogen from the alcohol | 0.480 | 0.121 | -2.1
- C#CN1CCOC(C=C)C1 + O (water) = C#CN1CCOC(CCO)C1: addition of water to the C=C bond | -0.493 | 0.007 | -0.1